## Effects of one substituent (calculated, gas phase, 298.15 K, ±0.5 kcal/mol)

### Deprotonation enthalpy

substituent: molecule, product, deprotonation enthalpy (kcal/mol)
carboxy: O=C(O)CNC(=O)C[N+](=O)[O-], O=C(O)CNC(=O)[CH-][N+](=O)[O-], 317.3
nitro: O=C(C[N+](=O)[O-])NC[N+](=O)[O-], O=C([CH-][N+](=O)[O-])NC[N+](=O)[O-], 321.1
carbamoyl: NC(=O)CNC(=O)C[N+](=O)[O-], NC(=O)CNC(=O)[CH-][N+](=O)[O-], 322.7
bromo: O=C(C[N+](=O)[O-])NCBr, O=C([CH-][N+](=O)[O-])NCBr, 322.7
chloro: O=C(C[N+](=O)[O-])NCCl, O=C([CH-][N+](=O)[O-])NCCl, 324.1
hydroxymethyl: O=C(C[N+](=O)[O-])NCCO, O=C([CH-][N+](=O)[O-])NCCO, 324.5
trifluoromethyl: O=C(C[N+](=O)[O-])NCC(F)(F)F, O=C([CH-][N+](=O)[O-])NCC(F)(F)F, 325.2
acetamido: CC(=O)NCNC(=O)C[N+](=O)[O-], CC(=O)NCNC(=O)[CH-][N+](=O)[O-], 326.3
methylthio: CSCNC(=O)C[N+](=O)[O-], CSCNC(=O)[CH-][N+](=O)[O-], 327.6
methoxy: COCNC(=O)C[N+](=O)[O-], COCNC(=O)[CH-][N+](=O)[O-], 328.3
amino: NCNC(=O)C[N+](=O)[O-], NCNC(=O)[CH-][N+](=O)[O-], 329.4
methoxycarbonyl: COC(=O)CNC(=O)C[N+](=O)[O-], COC(=O)CNC(=O)[CH-][N+](=O)[O-], 329.7
vinyl: C=CCNC(=O)C[N+](=O)[O-], C=CCNC(=O)[CH-][N+](=O)[O-], 330.8
benzyl: O=C(C[N+](=O)[O-])NCCc1ccccc1, O=C([CH-][N+](=O)[O-])NCCc1ccccc1, 330.9
tert-butyl: CC(C)(C)CNC(=O)C[N+](=O)[O-], CC(C)(C)CNC(=O)[CH-][N+](=O)[O-], 331.3
cyclopropyl: O=C(C[N+](=O)[O-])NCC1CC1, O=C([CH-][N+](=O)[O-])NCC1CC1, 331.6
isopropyl: CC(C)CNC(=O)C[N+](=O)[O-], CC(C)CNC(=O)[CH-][N+](=O)[O-], 331.7
dimethylamino: CN(C)CNC(=O)C[N+](=O)[O-], CN(C)CNC(=O)[CH-][N+](=O)[O-], 331.9
ethyl: CCCNC(=O)C[N+](=O)[O-], CCCNC(=O)[CH-][N+](=O)[O-], 332.1
H: CNC(=O)C[N+](=O)[O-], CNC(=O)[CH-][N+](=O)[O-], 332.6

4-nitrophenyl: NC(=O)Nc1ccc([N+](=O)[O-])cc1, [NH-]C(=O)Nc1ccc([N+](=O)[O-])cc1, 339.4
carbamoyl: NC(=O)NC(N)=O, [NH-]C(=O)NC(N)=O, 344.6
4-chlorophenyl: NC(=O)Nc1ccc(Cl)cc1, [NH-]C(=O)Nc1ccc(Cl)cc1, 347.8
dihydroxyboryl: NC(=O)NB(O)O, [NH-]C(=O)NB(O)O, 348.1
difluoromethyl: NC(=O)NC(F)F, [NH-]C(=O)NC(F)F, 348.3
bromo: NC(=O)NBr, [NH-]C(=O)NBr, 351.9
4-methylphenyl: Cc1ccc(NC(N)=O)cc1, Cc1ccc(NC([NH-])=O)cc1, 353.0
phenoxy: NC(=O)NOc1ccccc1, [NH-]C(=O)NOc1ccccc1, 353.3
2-oxopropyl: CC(=O)CNC(N)=O, CC(=O)CNC([NH-])=O, 355.5
isopropenyl: C=C(C)NC(N)=O, C=C(C)NC([NH-])=O, 355.6
dimethylphosphino: CP(C)NC(N)=O, CP(C)NC([NH-])=O, 356.6
amino: NNC(N)=O, [NH-]C(=O)NN, 357.7
propynyl: CC#CNC(N)=O, CC#CNC([NH-])=O, 357.8
trimethylsilyl: C[Si](C)(C)NC(N)=O, C[Si](C)(C)NC([NH-])=O, 357.8
aminomethyl: NCNC(N)=O, [NH-]C(=O)NCN, 358.4
methylthio: CSNC(N)=O, CSNC([NH-])=O, 358.5
methoxycarbonyl: COC(=O)NC(N)=O, COC(=O)NC([NH-])=O, 358.7
allyl: C=CCNC(N)=O, C=CCNC([NH-])=O, 360.7
dimethylamino: CN(C)NC(N)=O, CN(C)NC([NH-])=O, 362.7
methyl: CNC(N)=O, CNC([NH-])=O, 363.5

### Loss of hydrogen from the alcohol

substituent: molecule, product, reaction enthalpy (kcal/mol)
phenoxy: COCCC(O)Oc1ccccc1, COCCC(=O)Oc1ccccc1 + [H][H], 8.5
phenyl: COCCC(O)c1ccccc1, COCCC(=O)c1ccccc1 + [H][H], 14.1
benzyl: COCCC(O)Cc1ccccc1, COCCC(=O)Cc1ccccc1 + [H][H], 15.5
4-(trifluoromethyl)phenyl: COCCC(O)c1ccc(C(F)(F)F)cc1, COCCC(=O)c1ccc(C(F)(F)F)cc1 + [H][H], 15.6
tert-butyl: COCCC(O)C(C)(C)C, COCCC(=O)C(C)(C)C + [H][H], 15.7
4-cyanophenyl: COCCC(O)c1ccc(C#N)cc1, COCCC(=O)c1ccc(C#N)cc1 + [H][H], 16.1
4-pyridyl: COCCC(O)c1ccncc1, COCCC(=O)c1ccncc1 + [H][H], 16.1
ethynyl: C#CC(O)CCOC, C#CC(=O)CCOC + [H][H], 17.6
H: COCCCO, COCCC=O + [H][H], 18.6
cyano: COCCC(O)C#N, COCCC(=O)C#N + [H][H], 21.9
formyl: COCCC(O)C=O, COCCC(=O)C=O + [H][H], 22.0